Electron affinities of radicals (calculated, isolated molecules, 298.15 K, ±0.02 eV):

radical: anion, electron affinity (eV)
- [NH]c1cnccc1-c1ccccc1: [NH-]c1cnccc1-c1ccccc1, 2.037